## Geometry (computed, gas phase, Å, at the energy minimum)

### O/N=C\N1CC[C@H]1S, C4H8N2OS

Rotational constants (GHz): 3.413, 1.048, 0.849

16
O/N=C\N1CC[C@H]1S C4H8N2OS
H -2.4756 1.5343 0.5118
C -0.0904 -1.0805 -0.3785
S -1.7218 2.2704 -0.3140
C -1.1518 -0.4155 -1.2751
N 2.0595 0.0725 1.6107
N 0.0511 0.2128 0.3271
H 0.0980 1.3829 -1.4672
H 2.4403 -1.6486 2.2188
H 1.3282 1.7760 0.8583
C 1.1822 0.7054 0.9263
H 0.8150 -1.3537 -0.9215
O 1.7255 -1.3033 1.6813
H -0.3973 -1.9015 0.2600
H -1.0857 -0.5861 -2.3445
C -0.6119 0.9327 -0.7659
H -2.1652 -0.5979 -0.9276

### O/N=C/N1CC[C@H]2CCNCC[C@H]3CCCC[C@@]32C1, C15H27N3O

Rotational constants (GHz): 0.592, 0.260, 0.211

46
O/N=C/N1CC[C@H]2CCNCC[C@H]3CCCC[C@@]32C1 C15H27N3O
H 1.7221 -3.5244 1.1996
H 1.8898 -0.9766 0.3295
C -1.4420 0.7899 1.5744
H -2.2749 2.6309 0.7984
H 0.1789 1.9592 0.9678
C 1.1850 1.2060 -1.0555
H -0.7116 -1.7262 1.0551
H 2.5534 -1.0662 -3.2906
H -1.7762 -0.2448 1.6499
C -1.0887 0.1363 -0.9958
H 0.7964 0.6377 -3.1043
H 2.3461 1.4013 -2.8536
O -4.0844 3.1384 -2.7922
C 2.2818 -0.6890 -2.3034
H 2.0665 1.3997 -0.4347
H -1.6218 -0.7662 -0.6732
H -3.3880 1.2759 0.7200
H 0.8721 1.3242 3.0047
H -2.3153 1.6133 -2.7804
H -1.5539 1.2220 2.5706
H -0.9481 0.0446 -2.0710
H 0.3117 -3.4888 2.2620
C 0.9524 -1.1335 -0.2109
H -4.7944 3.7195 -2.5161
H 2.1981 -2.3596 3.1956
H 3.2068 -0.6128 -1.7236
H -0.1467 -1.0904 3.1564
C 0.9027 -0.7983 3.0217
H 0.4425 -1.8131 -2.2049
N 1.7062 -1.8829 2.4557
H 0.6663 2.1610 -1.1727
H 1.8128 -2.6319 -1.4836
H 2.0318 0.6276 1.9008
N -1.8921 1.3182 -0.7556
C -2.6165 1.8655 -1.7675
H -0.2469 -2.9449 -0.0934
C -2.3354 1.5570 0.6081
C 1.3392 -1.6532 -1.5966
C 0.0194 0.8865 1.1299
N -3.5890 2.6716 -1.5405
C 0.1531 -2.1806 0.5768
C 0.9819 -2.8633 1.6556
C 1.0041 0.5347 2.2590
C 1.6445 0.6898 -2.4156
C 0.2675 0.2445 -0.2779
H 1.2926 -0.6085 4.0222

### O/N=C/N1CC[C@H]2CCNCC[C@@H]3CCCC[C@]32C1, C15H27N3O

Rotational constants (GHz): 0.570, 0.270, 0.233

46
O/N=C/N1CC[C@H]2CCNCC[C@@H]3CCCC[C@]32C1 C15H27N3O
H 1.4364 0.3704 -3.0397
H -0.0294 -4.0828 -0.2253
H -1.9262 1.1882 -3.6429
N -1.8599 -0.6914 3.6746
H 2.0561 1.5280 1.4848
H 2.1597 -0.9919 -0.2444
C -1.0471 0.7524 -3.1660
H -0.6557 0.7915 4.4538
C -0.3855 -0.7647 -1.1908
H 1.8439 -0.6056 1.4409
O -2.2173 -0.8364 5.0434
C 0.2172 -0.1260 0.0859
H -0.7832 2.5315 1.9467
H -2.9068 -1.5002 4.9966
C 1.2890 1.4038 -2.7112
C 1.3929 -1.0114 0.5359
H 0.4458 -0.8567 -1.8948
H 1.0553 -3.1527 -1.2446
H 1.3523 3.0438 0.9452
H -2.3135 -0.6010 -2.1383
H 2.0242 2.6230 -1.1302
H 2.6094 0.9803 -1.0594
H -1.1889 -1.0837 1.4565
C 0.3158 -3.0705 -0.4413
H -0.0978 2.4174 -3.7960
C 0.6592 1.3372 -0.1658
C -0.9737 0.2285 3.5805
H -1.6693 -2.2305 -0.2286
H -1.7329 0.4649 0.8434
H -1.9022 0.8178 -1.2077
H 0.4663 2.2801 3.1742
N -0.3377 0.5271 2.4037
C 0.9895 -2.4635 0.7839
C 1.1310 1.9920 1.1370
H 1.9622 2.0095 -3.3199
H -1.2253 -2.6149 -1.8753
H -0.6534 -0.0167 -3.8497
H 1.8760 -3.0435 1.0463
C -0.8498 -0.0887 1.1912
H -0.2318 1.8870 -0.4854
C 0.0790 1.9077 2.2254
C -1.4867 0.0650 -1.8780
C 1.7154 1.5810 -1.2467
N -0.0846 1.8335 -2.9744
C -0.8382 -2.2069 -0.9384
H 0.3201 -2.5220 1.6450

### O/N=C/N1CC[C@H]2CCNCC[C@@H]3CCCC[C@@]32C1, C15H27N3O

Rotational constants (GHz): 0.560, 0.277, 0.225

46
O/N=C/N1CC[C@H]2CCNCC[C@@H]3CCCC[C@@]32C1 C15H27N3O
H -2.9691 1.2644 0.6167
C -2.1716 1.0090 -0.0869
H 1.8850 -0.2150 -2.8471
H -2.6612 -0.1038 2.2699
H 1.7133 -2.4979 -1.9232
H 1.9132 0.6612 0.7411
C -1.4360 -0.2138 0.4969
H -3.6598 1.5847 -1.4919
H -1.9437 -1.1070 0.1211
H -0.8567 0.7309 3.7972
H -1.1504 1.8260 2.4422
H -2.4832 1.6802 -3.2821
H 2.3154 -2.9925 0.3974
C -0.6253 -0.9064 -2.2790
C -1.4053 -0.0330 -3.2553
C -0.7827 0.8263 2.7137
C -1.6071 -0.2444 2.0247
C 2.2626 -1.7379 -1.3597
H 0.5603 1.7492 0.5271
H 1.2901 1.2928 4.2109
H -3.3173 -0.1353 -1.5298
C 0.8439 0.7544 0.8985
H -1.5212 1.8841 -0.1372
H 0.4669 -1.8832 1.5857
O 3.4396 2.1173 3.8418
C 0.3214 -0.0909 -1.3807
H 3.3161 -1.8614 -1.6148
C 1.7850 -0.3484 -1.7668
H -2.1679 -0.6566 -3.7435
C 1.5393 1.2597 3.1538
H 2.4320 0.4021 -1.3069
H -1.3133 -1.2166 2.4198
C -2.8484 0.8566 -1.4580
H -0.0678 -1.6422 -2.8611
H 0.1099 0.9623 -1.5779
H 4.2234 2.4667 3.4152
H 2.6946 -1.3147 0.7080
H -1.3323 -1.4842 -1.6848
N 0.6121 0.6752 2.3310
N -1.9811 1.1334 -2.5993
C 2.0405 -1.9712 0.1289
N 2.6618 1.7034 2.7255
H -0.7355 0.3347 -4.0358
C 0.0710 -0.3257 0.1290
C 0.5843 -1.7250 0.5145
H -0.0449 -2.4674 0.0112

### O/N=C/N1CC[C@H]2NCCCCC[C@@H]21, C10H19N3O

Rotational constants (GHz): 1.341, 0.392, 0.321

33
O/N=C/N1CC[C@H]2NCCCCC[C@@H]21 C10H19N3O
H -2.4737 0.2498 -2.1707
H -0.9213 1.0945 2.4775
H -3.8361 -0.4184 -0.1774
C 0.1872 0.0984 1.0975
H -2.9394 -0.0952 2.3252
C -0.5405 -0.2672 -1.3637
H 3.1660 -0.3066 0.9378
H -0.3862 -1.3447 -1.2642
H 1.2135 1.8287 1.8268
C 0.3540 0.4692 -0.3786
O 4.0408 0.7968 -3.1731
N 3.6648 0.6964 -1.8044
C -2.0046 -0.5553 1.9986
H -2.0705 1.0823 -0.6875
H 0.1297 1.5439 -0.4607
H -2.9816 -2.2591 1.2168
H 1.6616 0.3552 2.6955
H -1.3772 -2.0499 0.5884
H -0.2317 -0.0070 -2.3764
C 2.4089 0.4418 -1.7457
H -1.6295 -1.1607 2.8365
N -1.0825 0.5276 1.6574
H 3.1505 1.4050 0.5374
H 1.8134 0.3561 -2.6480
C 2.5153 0.5291 0.6803
H 4.9750 0.9987 -3.1054
C -2.2875 -1.5035 0.8419
C -2.8833 -0.8944 -0.4230
C -2.0210 0.1163 -1.1874
N 1.7845 0.2226 -0.5542
C 1.4127 0.7602 1.7164
H 0.3100 -0.9878 1.1819
H -3.1213 -1.7227 -1.0954

### O/N=C\N1CC[C@H]2NCCCCC[C@H]21, C10H19N3O

Rotational constants (GHz): 1.394, 0.420, 0.341

33
O/N=C\N1CC[C@H]2NCCCCC[C@H]21 C10H19N3O
C 1.6914 1.1166 1.1329
N -2.3387 2.4764 2.4704
H -1.0053 -1.7426 -3.2247
H -1.8602 3.3955 4.0138
H -2.6309 1.3592 0.8698
C -1.6239 -1.3445 -1.2272
C -1.8702 1.7038 1.5597
H 1.3943 0.8695 -0.9928
H 2.2060 -0.8619 -2.1311
H -0.8153 1.0376 -0.7325
H 0.9710 -2.8293 -2.8689
H 0.6525 2.3814 2.5827
C 1.8683 -1.6090 -1.3964
H -2.4138 -0.6711 -1.5720
H 1.8782 0.4071 1.9413
H 2.6200 1.6321 0.8946
H -2.0781 -2.3339 -1.1359
O -1.3472 2.8626 3.4037
C -0.5384 -1.4025 -2.2993
N 1.6738 -1.0031 -0.0843
C -1.1581 -0.8870 0.1513
H -0.1671 -0.3946 -2.5100
C 0.5807 2.0533 1.5540
H 0.3269 -3.0946 -1.2603
H -2.0297 -0.7876 0.7993
C 1.1289 0.3466 -0.0647
H 2.5559 -0.9947 0.4048
H 0.5437 2.9407 0.9090
N -0.6020 1.2170 1.3513
C -0.4220 0.4446 0.1063
H 2.6690 -2.3424 -1.2938
H -0.5034 -1.6269 0.6102
C 0.6436 -2.3183 -1.9610